**Geometry, calculated (isolated molecules, Å, at the energy minimum)**

CSC(=O)CC(=O)c1ccccc1, C10H10O2S

23
C10H10O2S
H 2.359 0.351 -2.026
H 1.680 0.420 2.589
H -2.199 2.042 -1.968
C 0.755 -0.529 0.915
H -1.604 -2.190 3.487
C -1.451 2.605 -2.517
S 0.178 2.294 -1.824
H -1.631 3.671 -2.414
H -1.869 -2.670 1.077
C -0.248 -1.400 0.485
H 1.449 -1.157 -1.764
H -1.472 2.319 -3.563
C -1.095 -1.996 1.413
C 0.899 -0.258 2.278
H 0.168 -0.643 4.253
O -0.670 -0.079 -2.565
C 0.227 0.545 -2.051
O 2.603 0.833 0.358
C 1.696 0.129 -0.034
C 1.501 -0.096 -1.528
H -0.383 -1.612 -0.566
C -0.945 -1.725 2.767
C 0.053 -0.854 3.200

Rotational constants (GHz): 1.200, 0.443, 0.396

CC[C@H](O)/C=C/c1ccc(C(F)(F)F)cc1, C12H13F3O

29
C12H13F3O
H -2.616 0.009 3.165
C 1.854 1.432 -2.710
C 0.187 -0.805 0.515
H -3.079 -2.554 1.535
H 0.914 3.150 -1.837
C -0.421 -0.339 1.611
C 1.506 -0.648 -1.564
O -0.297 -0.897 3.939
H -0.082 1.890 0.019
C -3.267 -1.504 1.760
F 3.690 1.800 -4.130
H 0.652 -0.919 3.794
C 0.734 -0.008 -0.589
F 1.730 1.965 -4.996
H 2.668 -0.446 -3.356
C 2.066 0.061 -2.616
F 2.448 3.500 -3.668
C -0.936 -1.219 2.705
C 0.524 1.370 -0.708
H -4.328 -1.394 1.974
H -3.042 -0.928 0.864
H -0.551 0.727 1.773
C 1.080 2.086 -1.757
H 1.672 -1.714 -1.489
H -0.739 -2.265 2.442
C -2.426 -1.043 2.941
H 0.311 -1.879 0.417
H -2.682 -1.608 3.838
C 2.432 2.180 -3.872

Rotational constants (GHz): 1.516, 0.166, 0.165

C#CC[C@H]1C=C(O)C1, C7H8O

16
C7H8O
C 0.363 0.900 1.646
H 1.301 -1.006 -0.697
C 0.004 -0.393 1.651
H 0.043 -1.192 2.376
H 0.710 1.443 -0.460
H -0.874 -0.340 -4.263
C 0.226 -1.173 -0.799
H 0.046 -2.229 -0.591
H -0.896 1.908 0.151
C -0.508 -0.313 0.223
C -0.556 -0.584 -3.280
C -0.188 -0.871 -2.168
H -1.585 -0.442 0.114
O 0.915 1.774 2.510
C -0.081 1.192 0.245
H 1.082 1.325 3.343

Rotational constants (GHz): 6.543, 1.036, 0.947

COCCC(=S)OCS, C5H10O2S2

19
C5H10O2S2
H 1.930 1.505 -2.929
C 1.811 1.685 -1.856
H 1.673 2.748 -1.685
H -2.436 1.062 2.358
C -0.448 -0.994 -0.865
H -1.364 -0.587 -1.289
C 0.755 -0.367 -1.538
H -0.757 0.589 2.766
C -1.708 0.258 2.361
O 0.670 1.027 -1.355
H -0.427 -2.071 -1.031
S 0.758 -1.225 1.618
H 2.715 1.349 -1.340
H 1.676 -0.756 -1.090
C -0.442 -0.743 0.619
O -1.539 -0.085 0.981
H -1.230 -1.714 3.521
H 0.755 -0.613 -2.606
S -2.390 -1.067 3.359

Rotational constants (GHz): 2.461, 0.537, 0.506